Interaction energies (calculated, isolated molecules, molecules kept rigid in the shapes that they have in contact, zero with the same shapes far apart, from a machine-learned potential, ±0.1 kcal/mol):

chloromethane (CCl) and butane (CCCC), Cl···C:

distance (Å): energy (kcal/mol)
3.43: -0.9
3.63: -1.9
3.83: -2.1
4.03: -2.0
4.23: -1.7
4.53: -1.3
4.83: -0.9
5.33: -0.5
5.83: -0.3
6.83: -0.1
7.83: -0.1
9.83: 0.0

C#CCN=C=S and 2-pyridone (O=c1cccc[nH]1), S···H:

2.07: -6.4
2.27: -9.9
2.47: -10.7
2.67: -10.3
2.87: -9.2
3.17: -7.5
3.47: -5.9
3.97: -3.9
4.47: -2.7
5.47: -1.3
6.47: -0.8
8.47: -0.3

C=C(O)CN and tetrahydrofuran (C1CCOC1), H···O:

1.64: -3.2
1.84: -7.1
2.04: -8.0
2.24: -7.5
2.44: -6.6
2.74: -5.1
3.04: -3.8
3.54: -2.3
4.04: -1.5
5.04: -0.7
6.04: -0.3
8.04: -0.1